# Electron affinities of radicals, computed (gas phase, 298.15 K, ±2 kJ/mol)

radical: anion; electron affinity (kJ/mol)
[O]N1CCC(C=O)C1: O=CC1CCN([O-])C1; 130.7
O=C[C]1CCN(C2CC2)C1: O=C[C-]1CCN(C2CC2)C1; 158.3
O=C[C]1CCN(O)C1: O=C[C-]1CCN(O)C1; 168.7
O=C[C]1CCN(c2ccccc2)C1: O=C[C-]1CCN(c2ccccc2)C1; 190.4
O=C[C]1CCN(Cl)C1: O=C[C-]1CCN(Cl)C1; 195.5
O=C[C]1CCN(C(F)(F)F)C1: O=C[C-]1CCN(C(F)(F)F)C1; 196.8
O=C[C]1CCN(C(=O)O)C1: O=C[C-]1CCN(C(=O)O)C1; 200.9
O=C[C]1CCN([N+](=O)[O-])C1: O=C[C-]1CCN([N+](=O)[O-])C1; 224.9
[O]C1CCN(C=O)C1: O=CN1CCC([O-])C1; 242.0
O=C(O)N1CCC([S])C1: O=C(O)N1CCC([S-])C1; 247.4
[O]C(=O)N1CCCC1: O=C([O-])N1CCCC1; 309.1
[O]C(=O)N1CCC(c2ccccc2)C1: O=C([O-])N1CCC(c2ccccc2)C1; 324.6
[O]C(=O)N1CCC(S)C1: O=C([O-])N1CCC(S)C1; 334.0
[O]C(=O)N1CCC(C=O)C1: O=CC1CCN(C(=O)[O-])C1; 341.3